Bond strengths, computed (isolated molecules, 298.15 K, some bonds left out, ±0.5 kcal/mol):

**CC(C)C(C)(C)CC=O**

{"bond": "C-C", "radicals_formed": "methyl radical, [CH3] + C[CH]C(C)(C)CC=O", "bond_dissociation_enthalpy_kcal_per_mol": 86.3}
{"bond": "C-C", "radicals_formed": "isopropyl radical, C[CH]C + C[C](C)CC=O", "bond_dissociation_enthalpy_kcal_per_mol": 81.0}
{"bond": "C-C", "radicals_formed": "C[C](CC=O)C(C)C + methyl radical, [CH3]", "bond_dissociation_enthalpy_kcal_per_mol": 84.5}
{"bond": "C-C", "radicals_formed": "C[C](C)C(C)C + [CH2]C=O", "bond_dissociation_enthalpy_kcal_per_mol": 77.7}
{"bond": "C-C", "radicals_formed": "[CH2]C(C)(C)C(C)C + formyl radical, [CH]=O", "bond_dissociation_enthalpy_kcal_per_mol": 82.6}
{"bond": "C-H", "radicals_formed": "[CH2]C(C)C(C)(C)CC=O + hydrogen atom, [H]", "bond_dissociation_enthalpy_kcal_per_mol": 100.7}
{"bond": "C-H", "radicals_formed": "C[C](C)C(C)(C)CC=O + hydrogen atom, [H]", "bond_dissociation_enthalpy_kcal_per_mol": 96.2}
{"bond": "C-H", "radicals_formed": "[CH2]C(C)(CC=O)C(C)C + hydrogen atom, [H]", "bond_dissociation_enthalpy_kcal_per_mol": 101.4}
{"bond": "C-H", "radicals_formed": "CC(C)C(C)(C)[CH]C=O + hydrogen atom, [H]", "bond_dissociation_enthalpy_kcal_per_mol": 90.5}
{"bond": "C-H", "radicals_formed": "CC(C)C(C)(C)C[C]=O + hydrogen atom, [H]", "bond_dissociation_enthalpy_kcal_per_mol": 88.1}

**COc1ccc2cccc(C(C)C)c2c1**

{"bond": "C-O", "radicals_formed": "methyl radical, [CH3] + CC(C)c1cccc2ccc([O])cc12", "bond_dissociation_enthalpy_kcal_per_mol": 62.7}
{"bond": "C-O", "radicals_formed": "methoxy radical, C[O] + CC(C)c1cccc2cc[c]cc12", "bond_dissociation_enthalpy_kcal_per_mol": 102.6}
{"bond": "C-C", "radicals_formed": "COc1ccc2ccc[c]c2c1 + isopropyl radical, C[CH]C", "bond_dissociation_enthalpy_kcal_per_mol": 99.7}
{"bond": "C-C", "radicals_formed": "C[CH]c1cccc2ccc(OC)cc12 + methyl radical, [CH3]", "bond_dissociation_enthalpy_kcal_per_mol": 75.1}
{"bond": "C-H", "radicals_formed": "[CH2]Oc1ccc2cccc(C(C)C)c2c1 + hydrogen atom, [H]", "bond_dissociation_enthalpy_kcal_per_mol": 97.7}
{"bond": "C-H", "radicals_formed": "COc1[c]cc2cccc(C(C)C)c2c1 + hydrogen atom, [H]", "bond_dissociation_enthalpy_kcal_per_mol": 113.9}
{"bond": "C-H", "radicals_formed": "COc1c[c]c2cccc(C(C)C)c2c1 + hydrogen atom, [H]", "bond_dissociation_enthalpy_kcal_per_mol": 113.0}
{"bond": "C-H", "radicals_formed": "COc1ccc2[c]ccc(C(C)C)c2c1 + hydrogen atom, [H]", "bond_dissociation_enthalpy_kcal_per_mol": 113.2}
{"bond": "C-H", "radicals_formed": "COc1ccc2c[c]cc(C(C)C)c2c1 + hydrogen atom, [H]", "bond_dissociation_enthalpy_kcal_per_mol": 112.7}
{"bond": "C-H", "radicals_formed": "COc1ccc2cc[c]c(C(C)C)c2c1 + hydrogen atom, [H]", "bond_dissociation_enthalpy_kcal_per_mol": 111.3}
{"bond": "C-H", "radicals_formed": "COc1ccc2cccc([C](C)C)c2c1 + hydrogen atom, [H]", "bond_dissociation_enthalpy_kcal_per_mol": 89.3}
{"bond": "C-H", "radicals_formed": "[CH2]C(C)c1cccc2ccc(OC)cc12 + hydrogen atom, [H]", "bond_dissociation_enthalpy_kcal_per_mol": 101.4}
{"bond": "C-H", "radicals_formed": "COc1[c]c2c(C(C)C)cccc2cc1 + hydrogen atom, [H]", "bond_dissociation_enthalpy_kcal_per_mol": 111.5}

**Cc1ccc(C=NCc2ccco2)cc1**

{"bond": "C-C", "radicals_formed": "methyl radical, [CH3] + [c]1ccc(C=NCc2ccco2)cc1", "bond_dissociation_enthalpy_kcal_per_mol": 103.5}
{"bond": "C-C", "radicals_formed": "Cc1cc[c]cc1 + [CH]=NCc1ccco1", "bond_dissociation_enthalpy_kcal_per_mol": 107.5}
{"bond": "C-N", "radicals_formed": "Cc1ccc(C=[N])cc1 + [CH2]c1ccco1", "bond_dissociation_enthalpy_kcal_per_mol": 60.5}
{"bond": "C-C", "radicals_formed": "[CH2]N=Cc1ccc(C)cc1 + [c]1ccco1", "bond_dissociation_enthalpy_kcal_per_mol": 94.8}
{"bond": "C-H", "radicals_formed": "[CH2]c1ccc(C=NCc2ccco2)cc1 + hydrogen atom, [H]", "bond_dissociation_enthalpy_kcal_per_mol": 88.4}
{"bond": "C-H", "radicals_formed": "Cc1[c]cc(C=NCc2ccco2)cc1 + hydrogen atom, [H]", "bond_dissociation_enthalpy_kcal_per_mol": 112.8}
{"bond": "C-H", "radicals_formed": "Cc1c[c]c(C=NCc2ccco2)cc1 + hydrogen atom, [H]", "bond_dissociation_enthalpy_kcal_per_mol": 112.9}
{"bond": "C-H", "radicals_formed": "Cc1ccc([C]=NCc2ccco2)cc1 + hydrogen atom, [H]", "bond_dissociation_enthalpy_kcal_per_mol": 98.6}
{"bond": "C-H", "radicals_formed": "Cc1ccc(C=N[CH]c2ccco2)cc1 + hydrogen atom, [H]", "bond_dissociation_enthalpy_kcal_per_mol": 73.2}
{"bond": "C-H", "radicals_formed": "Cc1ccc(C=NCc2[c]cco2)cc1 + hydrogen atom, [H]", "bond_dissociation_enthalpy_kcal_per_mol": 120.0}
{"bond": "C-H", "radicals_formed": "Cc1ccc(C=NCc2c[c]co2)cc1 + hydrogen atom, [H]", "bond_dissociation_enthalpy_kcal_per_mol": 119.8}
{"bond": "C-H", "radicals_formed": "Cc1ccc(C=NCc2cc[c]o2)cc1 + hydrogen atom, [H]", "bond_dissociation_enthalpy_kcal_per_mol": 119.7}

**O=C1CCCCC1Cl**

{"bond": "C-Cl", "radicals_formed": "O=C1[CH]CCCC1 + chlorine atom, [Cl]", "bond_dissociation_enthalpy_kcal_per_mol": 75.1}
{"bond": "C-H", "radicals_formed": "O=C1[CH]CCCC1Cl + hydrogen atom, [H]", "bond_dissociation_enthalpy_kcal_per_mol": 92.1}
{"bond": "C-H", "radicals_formed": "O=C1C[CH]CCC1Cl + hydrogen atom, [H]", "bond_dissociation_enthalpy_kcal_per_mol": 98.8}
{"bond": "C-H", "radicals_formed": "O=C1CC[CH]CC1Cl + hydrogen atom, [H]", "bond_dissociation_enthalpy_kcal_per_mol": 99.9}
{"bond": "C-H", "radicals_formed": "O=C1CCC[CH]C1Cl + hydrogen atom, [H]", "bond_dissociation_enthalpy_kcal_per_mol": 97.6}
{"bond": "C-H", "radicals_formed": "O=C1CCCC[C]1Cl + hydrogen atom, [H]", "bond_dissociation_enthalpy_kcal_per_mol": 88.0}

**OCC1COC(Cl)CC1(CO)OC(F)(F)F**

{"bond": "C-O", "radicals_formed": "hydroxyl radical, [OH] + [CH2]C1COC(Cl)CC1(CO)OC(F)(F)F", "bond_dissociation_enthalpy_kcal_per_mol": 93.5}
{"bond": "C-C", "radicals_formed": "[CH2]O + OCC1(OC(F)(F)F)[CH]COC(Cl)C1", "bond_dissociation_enthalpy_kcal_per_mol": 87.4}
{"bond": "C-Cl", "radicals_formed": "OCC1CO[CH]CC1(CO)OC(F)(F)F + chlorine atom, [Cl]", "bond_dissociation_enthalpy_kcal_per_mol": 84.4}
{"bond": "C-C", "radicals_formed": "OCC1COC(Cl)C[C]1OC(F)(F)F + [CH2]O", "bond_dissociation_enthalpy_kcal_per_mol": 84.1}
{"bond": "C-O", "radicals_formed": "[CH2]C1(OC(F)(F)F)CC(Cl)OCC1CO + hydroxyl radical, [OH]", "bond_dissociation_enthalpy_kcal_per_mol": 96.6}
{"bond": "C-O", "radicals_formed": "OC[C]1CC(Cl)OCC1CO + [O]C(F)(F)F", "bond_dissociation_enthalpy_kcal_per_mol": 94.2}
{"bond": "C-O", "radicals_formed": "[O]C1(CO)CC(Cl)OCC1CO + F[C](F)F", "bond_dissociation_enthalpy_kcal_per_mol": 100.5}
{"bond": "C-F", "radicals_formed": "OCC1COC(Cl)CC1(CO)O[C](F)F + fluorine atom, [F]", "bond_dissociation_enthalpy_kcal_per_mol": 126.2}
{"bond": "O-H", "radicals_formed": "[O]CC1COC(Cl)CC1(CO)OC(F)(F)F + hydrogen atom, [H]", "bond_dissociation_enthalpy_kcal_per_mol": 104.9}
{"bond": "C-H", "radicals_formed": "O[CH]C1COC(Cl)CC1(CO)OC(F)(F)F + hydrogen atom, [H]", "bond_dissociation_enthalpy_kcal_per_mol": 95.5}
{"bond": "C-H", "radicals_formed": "OC[C]1COC(Cl)CC1(CO)OC(F)(F)F + hydrogen atom, [H]", "bond_dissociation_enthalpy_kcal_per_mol": 98.6}
{"bond": "C-H", "radicals_formed": "OCC1[CH]OC(Cl)CC1(CO)OC(F)(F)F + hydrogen atom, [H]", "bond_dissociation_enthalpy_kcal_per_mol": 96.9}
{"bond": "C-H", "radicals_formed": "OCC1CO[C](Cl)CC1(CO)OC(F)(F)F + hydrogen atom, [H]", "bond_dissociation_enthalpy_kcal_per_mol": 94.6}
{"bond": "C-H", "radicals_formed": "O[CH]C1(OC(F)(F)F)CC(Cl)OCC1CO + hydrogen atom, [H]", "bond_dissociation_enthalpy_kcal_per_mol": 95.2}
{"bond": "O-H", "radicals_formed": "[O]CC1(OC(F)(F)F)CC(Cl)OCC1CO + hydrogen atom, [H]", "bond_dissociation_enthalpy_kcal_per_mol": 107.4}

**NCC1CC(S)OC1=O**

{"bond": "C-N", "radicals_formed": "amino radical, [NH2] + [CH2]C1CC(S)OC1=O", "bond_dissociation_enthalpy_kcal_per_mol": 88.2}
{"bond": "C-C", "radicals_formed": "[CH2]N + O=C1[CH]CC(S)O1", "bond_dissociation_enthalpy_kcal_per_mol": 79.9}
{"bond": "C-S", "radicals_formed": "NCC1C[CH]OC1=O + sulfanyl radical, [SH]", "bond_dissociation_enthalpy_kcal_per_mol": 73.3}
{"bond": "N-H", "radicals_formed": "[NH]CC1CC(S)OC1=O + hydrogen atom, [H]", "bond_dissociation_enthalpy_kcal_per_mol": 101.3}
{"bond": "C-H", "radicals_formed": "N[CH]C1CC(S)OC1=O + hydrogen atom, [H]", "bond_dissociation_enthalpy_kcal_per_mol": 92.0}
{"bond": "C-H", "radicals_formed": "NC[C]1CC(S)OC1=O + hydrogen atom, [H]", "bond_dissociation_enthalpy_kcal_per_mol": 93.6}
{"bond": "C-H", "radicals_formed": "NCC1[CH]C(S)OC1=O + hydrogen atom, [H]", "bond_dissociation_enthalpy_kcal_per_mol": 100.1}
{"bond": "C-H", "radicals_formed": "NCC1C[C](S)OC1=O + hydrogen atom, [H]", "bond_dissociation_enthalpy_kcal_per_mol": 94.4}
{"bond": "S-H", "radicals_formed": "NCC1CC([S])OC1=O + hydrogen atom, [H]", "bond_dissociation_enthalpy_kcal_per_mol": 88.5}

**CC1CCCC(N(C)C)C1**

{"bond": "C-C", "radicals_formed": "methyl radical, [CH3] + CN(C)C1C[CH]CCC1", "bond_dissociation_enthalpy_kcal_per_mol": 89.2}
{"bond": "C-N", "radicals_formed": "CC1C[CH]CCC1 + C[N]C", "bond_dissociation_enthalpy_kcal_per_mol": 77.3}
{"bond": "C-N", "radicals_formed": "C[N]C1CCCC(C)C1 + methyl radical, [CH3]", "bond_dissociation_enthalpy_kcal_per_mol": 76.3}
{"bond": "C-H", "radicals_formed": "[CH2]C1CCCC(N(C)C)C1 + hydrogen atom, [H]", "bond_dissociation_enthalpy_kcal_per_mol": 102.0}
{"bond": "C-H", "radicals_formed": "C[C]1CCCC(N(C)C)C1 + hydrogen atom, [H]", "bond_dissociation_enthalpy_kcal_per_mol": 97.1}
{"bond": "C-H", "radicals_formed": "CC1[CH]CCC(N(C)C)C1 + hydrogen atom, [H]", "bond_dissociation_enthalpy_kcal_per_mol": 99.4}
{"bond": "C-H", "radicals_formed": "CC1C[CH]CC(N(C)C)C1 + hydrogen atom, [H]", "bond_dissociation_enthalpy_kcal_per_mol": 98.9}
{"bond": "C-H", "radicals_formed": "CC1CC[CH]C(N(C)C)C1 + hydrogen atom, [H]", "bond_dissociation_enthalpy_kcal_per_mol": 98.8}
{"bond": "C-H", "radicals_formed": "CC1CCC[C](N(C)C)C1 + hydrogen atom, [H]", "bond_dissociation_enthalpy_kcal_per_mol": 92.0}
{"bond": "C-H", "radicals_formed": "[CH2]N(C)C1CCCC(C)C1 + hydrogen atom, [H]", "bond_dissociation_enthalpy_kcal_per_mol": 91.0}
{"bond": "C-H", "radicals_formed": "CC1[CH]C(N(C)C)CCC1 + hydrogen atom, [H]", "bond_dissociation_enthalpy_kcal_per_mol": 98.9}

**CC(C)C1CCNCS1**

{"bond": "C-C", "radicals_formed": "methyl radical, [CH3] + C[CH]C1CCNCS1", "bond_dissociation_enthalpy_kcal_per_mol": 83.9}
{"bond": "C-C", "radicals_formed": "isopropyl radical, C[CH]C + [CH]1CCNCS1", "bond_dissociation_enthalpy_kcal_per_mol": 78.3}
{"bond": "C-H", "radicals_formed": "[CH2]C(C)C1CCNCS1 + hydrogen atom, [H]", "bond_dissociation_enthalpy_kcal_per_mol": 99.0}
{"bond": "C-H", "radicals_formed": "C[C](C)C1CCNCS1 + hydrogen atom, [H]", "bond_dissociation_enthalpy_kcal_per_mol": 93.6}
{"bond": "C-H", "radicals_formed": "CC(C)[C]1CCNCS1 + hydrogen atom, [H]", "bond_dissociation_enthalpy_kcal_per_mol": 89.7}
{"bond": "C-H", "radicals_formed": "CC(C)C1[CH]CNCS1 + hydrogen atom, [H]", "bond_dissociation_enthalpy_kcal_per_mol": 95.2}
{"bond": "N-H", "radicals_formed": "CC(C)C1CC[N]CS1 + hydrogen atom, [H]", "bond_dissociation_enthalpy_kcal_per_mol": 93.2}
{"bond": "C-H", "radicals_formed": "CC(C)C1CCN[CH]S1 + hydrogen atom, [H]", "bond_dissociation_enthalpy_kcal_per_mol": 87.9}